## Calculated reaction enthalpies from bond strengths (gas phase, 298.15 K, bond dissociation enthalpies in kcal/mol, ±0.5 kcal/mol)

Cc1c[nH]c(N)n1 + S -> CS + Nc1ncc[nH]1; broken C-C in Cc1c[nH]c(N)n1 109.8, S-H in S 90.9; formed C-S in CS 74.4, C-H in Nc1ncc[nH]1 117.8; ΔH 200.7 - 192.2 = 8.5 kcal/mol

Cc1c[nH]cn1 + F -> Cc1c[nH]c(F)n1 + [H][H]; broken C-H in Cc1c[nH]cn1 116.5, F-H in F 136.3; formed C-F in Cc1c[nH]c(F)n1 129.4, H-H in [H][H] 104.1; ΔH 252.8 - 233.5 = 19.3 kcal/mol

Cc1nc(Cl)c[nH]1 + N -> Cc1nc(N)c[nH]1 + Cl; broken C-Cl in Cc1nc(Cl)c[nH]1 100.2, N-H in N 107.2; formed C-N in Cc1nc(N)c[nH]1 108.0, Cl-H in Cl 103.0; ΔH 207.4 - 211.0 = -3.6 kcal/mol

Cc1nc(F)c[nH]1 + N -> NF + Cc1ncc[nH]1; broken F-C in Cc1nc(F)c[nH]1 129.6, N-H in N 107.2; formed F-N in NF 69.7, C-H in Cc1ncc[nH]1 117.5; ΔH 236.8 - 187.2 = 49.6 kcal/mol

Fc1c[nH]c(Br)n1 + CCl -> CF + Clc1c[nH]c(Br)n1; broken F-C in Fc1c[nH]c(Br)n1 129.1, C-Cl in CCl 83.6; formed F-C in CF 110.3, C-Cl in Clc1c[nH]c(Br)n1 99.8; ΔH 212.7 - 210.1 = 2.6 kcal/mol